## Geometry and vibrations (computed, gas phase, Å, at the energy minimum)

### Br[C@H]1CC[C@@H]2CCSC[C@@H]2N1, C8H14BrNS

Harmonic vibrations (cm^-1): 84, 93, 126, 150, 258, 288, 312, 316, 334, 363, 432, 470, 501, 586, 634, 674, 692, 714, 754, 802, 842, 875, 884, 936, 971, 990, 1004, 1045, 1068, 1087, 1094, 1099, 1142, 1180, 1203, 1213, 1240, 1249, 1286, 1291, 1321, 1324, 1355, 1359, 1377, 1386, 1395, 1416, 1433, 1462, 1473, 1481, 1484, 1495, 1519, 2961, 3016, 3025, 3032, 3040, 3041, 3044, 3088, 3092, 3093, 3107, 3120, 3160, 3565
Zero-point energy: 135.7 kcal/mol
Entropy at 298.15 K (vibrations below 60 cm^-1 counted as 60): 425.1 J/(mol K)
Rotational constants (GHz): 1.574, 0.382, 0.339

25
Br[C@H]1CC[C@@H]2CCSC[C@@H]2N1 C8H14BrNS
C 1.4338 -0.7390 0.5234
C 2.1135 0.1172 1.5814
C -1.1199 -1.5358 -1.1054
H -0.7067 1.6544 -0.7928
C 0.7316 0.0930 -0.5492
Br -3.0962 0.4613 -1.8551
H 0.8283 -1.4887 -2.0221
C -2.0843 -0.6155 -0.3892
H 1.4825 0.7353 -1.0216
H 0.7200 -1.4002 1.0152
H 0.9192 2.6174 0.6631
C -0.3446 1.0169 0.0270
C 0.0952 -0.7804 -1.6327
H -0.2195 -0.1465 -2.4638
H -2.9212 -1.1348 0.0604
H 2.6306 -0.5012 2.3135
H 2.1858 -1.3661 0.0356
S 0.9282 1.1044 2.5204
H -2.0921 0.7425 1.0992
H -0.8099 -2.2859 -0.3734
C 0.1839 1.9457 1.1093
H 2.8497 0.7843 1.1266
N -1.4484 0.2110 0.5319
H -0.6225 2.5631 1.5084
H -1.6371 -2.0524 -1.9102

### CN(C)COCP(C)C, C6H16NOP

Harmonic vibrations (cm^-1): 30, 45, 85, 115, 167, 185, 194, 198, 236, 248, 256, 264, 291, 376, 417, 445, 584, 681, 729, 753, 787, 842, 871, 915, 946, 971, 1007, 1056, 1076, 1096, 1111, 1123, 1194, 1234, 1262, 1312, 1318, 1333, 1351, 1362, 1419, 1443, 1464, 1468, 1472, 1473, 1484, 1488, 1492, 1501, 1512, 1519, 1528, 2967, 2990, 2990, 2996, 3007, 3034, 3036, 3040, 3080, 3081, 3121, 3123, 3124, 3124, 3130, 3131
Zero-point energy: 138.2 kcal/mol
Entropy at 298.15 K (vibrations below 60 cm^-1 counted as 60): 461.2 J/(mol K)
Rotational constants (GHz): 2.417, 0.651, 0.629

25
CN(C)COCP(C)C C6H16NOP
N -1.0578 0.0041 -2.0902
O -0.2998 0.3981 0.1041
H -2.4302 -1.4046 -1.3936
C -1.1847 0.8192 -0.9359
H -2.2142 0.7652 -0.5660
H -0.2107 2.2538 1.0201
H -0.7397 -1.9070 -1.2023
H 0.2336 -0.4086 -3.6704
C -1.4439 -1.3771 -1.8542
C 0.3199 -1.1069 2.6501
H 1.0401 -0.3695 -2.0908
C -0.4257 1.2028 1.2558
H 0.5138 1.1378 -2.8635
C 2.2834 0.6287 1.6531
H -0.6829 -1.2463 3.0530
H 3.0652 0.2032 2.2811
P 0.7157 0.6848 2.6059
H -1.4511 1.1621 1.6467
C 0.2570 0.0918 -2.7035
H -1.4947 -1.9005 -2.8077
H 2.5833 1.6416 1.3854
H 0.3742 -1.5537 1.6585
H 2.1801 0.0339 0.7469
H -0.9517 1.8567 -1.1982
H 1.0208 -1.6094 3.3156

### CC(=O)[C@H](N/C=N\O)c1nnsn1, C5H7N5O2S

Harmonic vibrations (cm^-1): 50, 57, 80, 87, 105, 126, 156, 216, 233, 293, 340, 367, 370, 455, 519, 552, 572, 603, 629, 650, 709, 763, 820, 845, 878, 904, 917, 953, 969, 1029, 1050, 1078, 1181, 1205, 1249, 1280, 1306, 1358, 1380, 1388, 1406, 1475, 1484, 1490, 1535, 1737, 1786, 3046, 3101, 3122, 3171, 3206, 3570, 3854
Zero-point energy: 88.2 kcal/mol
Entropy at 298.15 K (vibrations below 60 cm^-1 counted as 60): 473.5 J/(mol K)
Rotational constants (GHz): 0.831, 0.699, 0.483

20
CC(=O)[C@H](N/C=N\O)c1nnsn1 C5H7N5O2S
H 1.6768 -2.9074 -1.4513
C -0.9499 -0.3497 0.1029
O 2.0949 -1.4965 0.6303
O -0.7949 2.4562 -0.2547
N -2.9472 -0.9664 -0.5859
S -3.0029 -0.9460 1.0668
N -1.4701 -0.4928 1.3034
H 1.5628 0.2974 1.5849
H 0.1907 -1.9955 -1.8719
C 0.4757 0.0861 -0.1197
H 0.6561 2.1062 2.5907
N -0.4982 2.7390 1.1055
C 1.2296 -1.9242 -1.5542
H 0.4925 0.6287 -1.0634
C 1.3502 -1.1717 -0.2642
H -1.4434 3.1329 -0.4564
N 1.0116 0.8684 0.9609
C 0.3636 1.9143 1.5681
N -1.7615 -0.6156 -0.9682
H 1.7632 -1.3635 -2.3237

### C#CCB[S@](C)=O, C4H7BOS

Harmonic vibrations (cm^-1): 61, 68, 123, 164, 223, 287, 322, 342, 381, 450, 617, 640, 656, 687, 774, 837, 919, 957, 964, 1006, 1079, 1119, 1158, 1200, 1328, 1453, 1454, 1480, 2133, 2676, 3047, 3085, 3156, 3156, 3160, 3456
Zero-point energy: 63.8 kcal/mol
Entropy at 298.15 K (vibrations below 60 cm^-1 counted as 60): 388.3 J/(mol K)
Rotational constants (GHz): 3.420, 1.637, 1.424

14
C#CCB[S@](C)=O C4H7BOS
C 1.9247 -0.1311 -0.1295
C -2.0094 -0.4097 0.5084
H -2.7755 -0.4398 1.2781
S -0.4751 -0.9692 1.2763
H -2.2608 -1.0854 -0.3066
C 1.2415 0.9925 -0.7743
H -1.8664 0.6061 0.1477
O -0.0426 0.0464 2.2808
B 0.6087 -0.9620 -0.2099
H -0.0948 2.5287 -1.7786
H 0.2694 -1.6146 -1.1402
C 0.4973 1.7812 -1.3107
H 2.7635 -0.4794 -0.7242
H 2.2196 0.1363 0.8827

### CS(=O)(=O)[C@]1(OC(=O)[C@@H]2CCCCS2)CCc2nncnc21, C13H17N3O4S2

Harmonic vibrations (cm^-1): 21, 31, 45, 63, 70, 82, 98, 112, 152, 169, 180, 198, 205, 232, 249, 263, 274, 294, 304, 320, 357, 367, 378, 389, 407, 479, 496, 496, 502, 559, 589, 605, 618, 661, 683, 696, 759, 770, 777, 786, 796, 836, 859, 886, 896, 905, 951, 962, 975, 980, 984, 987, 1007, 1015, 1049, 1064, 1074, 1089, 1103, 1122, 1151, 1169, 1177, 1184, 1191, 1206, 1222, 1241, 1265, 1275, 1290, 1295, 1314, 1327, 1346, 1348, 1358, 1380, 1380, 1394, 1396, 1402, 1439, 1452, 1465, 1469, 1478, 1481, 1488, 1498, 1500, 1586, 1622, 1803, 3020, 3034, 3035, 3039, 3047, 3060, 3075, 3082, 3087, 3092, 3098, 3107, 3129, 3148, 3169, 3181, 3214
Zero-point energy: 190.8 kcal/mol
Entropy at 298.15 K (vibrations below 60 cm^-1 counted as 60): 618.5 J/(mol K)
Rotational constants (GHz): 0.412, 0.177, 0.154

39
CS(=O)(=O)[C@]1(OC(=O)[C@@H]2CCCCS2)CCc2nncnc21 C13H17N3O4S2
H -4.5927 -0.6826 -1.0858
O 0.1329 0.3625 0.9250
O 1.0960 -1.3485 -0.1836
S -2.3445 -0.2726 -0.5980
H -3.3929 -2.6062 -2.0932
N 3.4406 1.4552 -2.6785
H 2.4626 1.0086 2.7371
C -2.6687 -3.4545 -0.2505
H -2.6083 -4.4698 -0.6425
O 0.3967 2.5694 2.8607
H -3.0047 -3.5386 0.7879
C -0.5464 3.1825 0.5109
N 1.2876 1.4682 -1.6216
H -4.6629 -3.1653 -1.0086
H -0.5749 -3.4457 0.2734
C 1.3347 1.1153 0.8698
H -0.8068 4.1957 0.8095
H -4.2062 -1.2689 0.5315
C 2.1183 1.5503 -2.6805
H -0.2511 3.1453 -0.5344
C -3.6965 -2.6584 -1.0458
H 1.6655 1.7081 -3.6484
H 2.3960 -0.4846 1.7970
H 4.2225 1.8914 1.3517
H 4.5555 0.1853 1.0359
C 0.1224 -0.8417 0.3004
O 1.9381 3.6207 1.2242
C -1.2802 -2.8261 -0.2830
H -1.3562 2.4887 0.7157
C 3.7978 0.9625 0.9726
C -1.2678 -1.4282 0.3138
H -1.6086 -1.4436 1.3532
C 1.9359 1.2628 -0.5008
N 4.0790 1.2630 -1.5108
C 3.3271 1.1710 -0.4332
C -3.8647 -1.2479 -0.5054
H -0.9143 -2.7680 -1.3090
S 0.8354 2.7494 1.5110
C 2.5035 0.5953 1.7321